Computed enthalpies of homolysis (gas phase, 298.15 K, ±2 kJ/mol)

CC(=O)Oc1cncc(C(C)C)c1:

| bond | radicals formed | enthalpy of homolysis (kJ/mol) |
| --- | --- | --- |
| C-O | acetyl radical (C[C]=O) + CC(C)c1cncc([O])c1 | 321.2 |
| C-C | C[CH]c1cncc(OC(C)=O)c1 + methyl radical ([CH3]) | 322.7 |
| C-H | C[C](C)c1cncc(OC(C)=O)c1 + hydrogen atom ([H]) | 364.6 |
| C-C | methyl radical ([CH3]) + CC(C)c1cncc(O[C]=O)c1 | 396.1 |
| C-H | [CH2]C(=O)Oc1cncc(C(C)C)c1 + hydrogen atom ([H]) | 414.2 |
| C-O | CC([O])=O + CC(C)c1c[c]cnc1 | 417.0 |
| C-H | [CH2]C(C)c1cncc(OC(C)=O)c1 + hydrogen atom ([H]) | 425.4 |
| C-C | CC(=O)Oc1c[c]cnc1 + isopropyl radical (C[CH]C) | 427.6 |
| C-H | CC(=O)Oc1cn[c]c(C(C)C)c1 + hydrogen atom ([H]) | 449.1 |
| C-H | CC(=O)Oc1[c]ncc(C(C)C)c1 + hydrogen atom ([H]) | 452.2 |
| C-H | CC(=O)Oc1[c]c(C(C)C)cnc1 + hydrogen atom ([H]) | 469.8 |

CC(=O)Oc1cncc(C(N)=O)c1:

| bond | radicals formed | enthalpy of homolysis (kJ/mol) |
| --- | --- | --- |
| C-O | acetyl radical (C[C]=O) + NC(=O)c1cncc([O])c1 | 325.3 |
| C-C | methyl radical ([CH3]) + NC(=O)c1cncc(O[C]=O)c1 | 394.3 |
| C-H | [CH2]C(=O)Oc1cncc(C(N)=O)c1 + hydrogen atom ([H]) | 412.1 |
| C-N | CC(=O)Oc1cncc([C]=O)c1 + amino radical ([NH2]) | 414.3 |
| C-O | CC([O])=O + NC(=O)c1c[c]cnc1 | 416.5 |
| C-C | CC(=O)Oc1c[c]cnc1 + N[C]=O | 420.9 |
| C-H | CC(=O)Oc1cn[c]c(C(N)=O)c1 + hydrogen atom ([H]) | 441.9 |
| C-H | CC(=O)Oc1[c]ncc(C(N)=O)c1 + hydrogen atom ([H]) | 452.8 |
| C-H | CC(=O)Oc1[c]c(C(N)=O)cnc1 + hydrogen atom ([H]) | 462.6 |
| N-H | CC(=O)Oc1cncc(C([NH])=O)c1 + hydrogen atom ([H]) | 465.4 |

CC(=O)Oc1cncc(C)c1:

| bond | radicals formed | enthalpy of homolysis (kJ/mol) |
| --- | --- | --- |
| C-O | acetyl radical (C[C]=O) + Cc1cncc([O])c1 | 319.3 |
| C-H | [CH2]c1cncc(OC(C)=O)c1 + hydrogen atom ([H]) | 377.1 |
| C-C | methyl radical ([CH3]) + Cc1cncc(O[C]=O)c1 | 392.6 |
| C-H | [CH2]C(=O)Oc1cncc(C)c1 + hydrogen atom ([H]) | 413.8 |
| C-O | CC([O])=O + Cc1c[c]cnc1 | 416.2 |
| C-C | CC(=O)Oc1c[c]cnc1 + methyl radical ([CH3]) | 436.7 |
| C-H | CC(=O)Oc1cn[c]c(C)c1 + hydrogen atom ([H]) | 450.8 |
| C-H | CC(=O)Oc1[c]ncc(C)c1 + hydrogen atom ([H]) | 453.0 |
| C-H | CC(=O)Oc1[c]c(C)cnc1 + hydrogen atom ([H]) | 472.1 |

CC(=O)Oc1cncc(C2CC2)c1:

| bond | radicals formed | enthalpy of homolysis (kJ/mol) |
| --- | --- | --- |
| C-O | acetyl radical (C[C]=O) + [O]c1cncc(C2CC2)c1 | 318.0 |
| C-C | methyl radical ([CH3]) + O=[C]Oc1cncc(C2CC2)c1 | 393.7 |
| C-H | CC(=O)Oc1cncc([C]2CC2)c1 + hydrogen atom ([H]) | 409.1 |
| C-H | [CH2]C(=O)Oc1cncc(C2CC2)c1 + hydrogen atom ([H]) | 414.2 |
| C-O | CC([O])=O + [c]1cncc(C2CC2)c1 | 414.9 |
| C-H | CC(=O)Oc1cn[c]c(C2CC2)c1 + hydrogen atom ([H]) | 447.8 |
| C-H | CC(=O)Oc1[c]ncc(C2CC2)c1 + hydrogen atom ([H]) | 452.2 |
| C-H | CC(=O)Oc1cncc(C2[CH]C2)c1 + hydrogen atom ([H]) | 453.7 |
| C-C | CC(=O)Oc1c[c]cnc1 + [CH]1CC1 | 474.3 |
| C-H | CC(=O)Oc1[c]c(C2CC2)cnc1 + hydrogen atom ([H]) | 475.8 |

CC(=O)Oc1cncc(CN)c1:

| bond | radicals formed | enthalpy of homolysis (kJ/mol) |
| --- | --- | --- |
| C-N | [CH2]c1cncc(OC(C)=O)c1 + amino radical ([NH2]) | 307.5 |
| C-O | acetyl radical (C[C]=O) + NCc1cncc([O])c1 | 319.3 |
| C-H | CC(=O)Oc1cncc([CH]N)c1 + hydrogen atom ([H]) | 335.0 |
| C-C | methyl radical ([CH3]) + NCc1cncc(O[C]=O)c1 | 390.5 |
| C-C | CC(=O)Oc1c[c]cnc1 + [CH2]N | 402.4 |
| C-H | [CH2]C(=O)Oc1cncc(CN)c1 + hydrogen atom ([H]) | 411.9 |
| C-O | CC([O])=O + NCc1c[c]cnc1 | 415.1 |
| N-H | CC(=O)Oc1cncc(C[NH])c1 + hydrogen atom ([H]) | 419.2 |
| C-H | CC(=O)Oc1cn[c]c(CN)c1 + hydrogen atom ([H]) | 449.8 |
| C-H | CC(=O)Oc1[c]ncc(CN)c1 + hydrogen atom ([H]) | 451.5 |
| C-H | CC(=O)Oc1[c]c(CN)cnc1 + hydrogen atom ([H]) | 471.2 |

CC(=O)Oc1cncc(Cc2ccccc2)c1:

| bond | radicals formed | enthalpy of homolysis (kJ/mol) |
| --- | --- | --- |
| C-O | acetyl radical (C[C]=O) + [O]c1cncc(Cc2ccccc2)c1 | 320.9 |
| C-H | CC(=O)Oc1cncc([CH]c2ccccc2)c1 + hydrogen atom ([H]) | 349.7 |
| C-C | [CH2]c1cncc(OC(C)=O)c1 + phenyl radical ([c]1ccccc1) | 381.7 |
| C-C | CC(=O)Oc1c[c]cnc1 + benzyl radical ([CH2]c1ccccc1) | 384.8 |
| C-C | methyl radical ([CH3]) + O=[C]Oc1cncc(Cc2ccccc2)c1 | 393.3 |
| C-H | [CH2]C(=O)Oc1cncc(Cc2ccccc2)c1 + hydrogen atom ([H]) | 412.2 |
| C-O | CC([O])=O + [c]1cncc(Cc2ccccc2)c1 | 417.3 |
| C-H | CC(=O)Oc1cn[c]c(Cc2ccccc2)c1 + hydrogen atom ([H]) | 450.3 |
| C-H | CC(=O)Oc1[c]ncc(Cc2ccccc2)c1 + hydrogen atom ([H]) | 452.5 |
| C-H | CC(=O)Oc1cncc(Cc2c[c]ccc2)c1 + hydrogen atom ([H]) | 471.2 |
| C-H | CC(=O)Oc1cncc(Cc2[c]cccc2)c1 + hydrogen atom ([H]) | 471.7 |
| C-H | CC(=O)Oc1[c]c(Cc2ccccc2)cnc1 + hydrogen atom ([H]) | 472.3 |
| C-H | CC(=O)Oc1cncc(Cc2cc[c]cc2)c1 + hydrogen atom ([H]) | 472.6 |